Enthalpies of isomers (calculated, gas phase, 298.15 K)

**C7H12N2OSSi (±0.5 kcal/mol)**

isomer	enthalpy above the lowest of these (kcal/mol)
C[Si](C)(C)c1cc(C(N)=O)sn1	0.0
CC(=O)C[Si](C)(C)c1ncsn1	10.3
CC(=O)C[Si](C)(C)c1cnns1	26.1

**C13H12FNO2S (±0.8 kcal/mol)**

isomer	enthalpy above the lowest of these (kcal/mol)
O=S(=O)(NCF)c1cccc(-c2ccccc2)c1	0.0
O=S(=O)(NCc1ccccc1)c1cccc(F)c1	5.4

**C9H20N2O2S (±0.2 kcal/mol)**

isomer	enthalpy above the lowest of these (kcal/mol)
C[C@H](CO)[C@@]1(O)CCSCC[C@H]1NN	0.0
C[C@H](CO)[C@]1(O)CCSCC[C@@H]1NN	0.3
C[C@H](CO)[C@]1(O)CCSCC[C@H]1NN	0.6
C[C@H](CO)[C@@]1(O)CCSCC[C@@H]1NN	1.5